## Calculated vibrations of CN(C)c1ncc(S(C)(=O)=O)cn1, C7H11N3O2S (gas phase, harmonic)

Harmonic vibrations (cm^-1): 32, 42, 53, 72, 118, 133, 142, 208, 223, 255, 261, 324, 343, 419, 421, 428, 499, 532, 536, 554, 641, 659, 773, 808, 821, 972, 976, 992, 998, 1010, 1038, 1089, 1132, 1149, 1172, 1194, 1222, 1240, 1274, 1340, 1353, 1379, 1419, 1427, 1446, 1456, 1461, 1462, 1492, 1499, 1512, 1517, 1573, 1600, 1642, 3025, 3033, 3059, 3104, 3116, 3165, 3170, 3175, 3182, 3182, 3187
Zero-point energy: 494.8 kJ/mol
Entropy at 298.15 K (vibrations below 60 cm^-1 counted as 60): 489.7 J/(mol K)
Rotational constants (GHz): 2.047, 0.358, 0.329